Conformers (calculated, gas phase, atoms numbered as in the SMILES, hydrogens last, from a machine-learned potential, ±0.1 kcal/mol)

CC(C)(C)[C@H]1COC[C@@](NN)(C(=O)c2c[nH]cn2)C1:

conformer: shape | relative energy (kcal/mol)
1: C1-C2-C5-C6 -59°; C8-C9-N10-N11 72°; C9-N10-N11-H35 100°; C8-C9-C12-O13 16°; C9-C12-C14-C15 -178°; C2 on C5 equatorial; N10 on C9 axial; C12 on C9 equatorial; hydrogen bond N10-H···N18 2.22 Å | 0.00
2: C1-C2-C5-C6 61°; C8-C9-N10-N11 61°; C9-N10-N11-H35 -85°; C8-C9-C12-O13 0°; C9-C12-C14-C15 -179°; C2 on C5 equatorial; N10 on C9 axial; C12 on C9 equatorial; hydrogen bond N10-H···N18 2.26 Å | 0.36
3: C1-C2-C5-C6 62°; C8-C9-N10-N11 60°; C9-N10-N11-H35 -152°; C8-C9-C12-O13 -130°; C9-C12-C14-C15 -176°; C2 on C5 equatorial; N10 on C9 axial; C12 on C9 equatorial | 0.48
4: C1-C2-C5-C6 176°; C8-C9-N10-N11 -171°; C9-N10-N11-H35 89°; C8-C9-C12-O13 116°; C9-C12-C14-C15 -162°; C2 on C5 equatorial; N10 on C9 axial; C12 on C9 equatorial | 2.67
5: C1-C2-C5-C6 59°; C8-C9-N10-N11 -165°; C9-N10-N11-H35 166°; C8-C9-C12-O13 -126°; C9-C12-C14-C15 -177°; C2 on C5 equatorial; N10 on C9 axial; C12 on C9 equatorial; hydrogen bond N11-H···O13 2.26 Å | 3.12

CC(C)(C)[C@H]1COCSC1:

1: C1-C2-C5-C6 178°; C2 on C5 equatorial | 0.00
2: C1-C2-C5-C6 166° | 4.29

CC(C)(C)[C@H]1COCc2c1nnc1c2[C@H](N)CCN1:

1: C1-C2-C5-C6 42°; C14-C15-N16-H35 -61° | 0.00
2: C1-C2-C5-C6 43°; C14-C15-N16-H35 167° | 0.56
3: C1-C2-C5-C6 159°; C14-C15-N16-H35 177° | 1.38
4: C1-C2-C5-C6 157°; C14-C15-N16-H35 164° | 1.65
5: C1-C2-C5-C6 -81°; C14-C15-N16-H35 -54° | 2.46

CC(C)(C)[C@H]1CS[C@H](C(=O)Oc2ccnnc2)N[C@H]1CCO:

1: C1-C2-C5-C6 -170°; S7-C8-C9-O10 103°; C8-C9-O11-C12 -178°; C9-O11-C12-C13 47°; N18-C19-C20-C21 -40°; C2 on C5 equatorial; C9 on C8 equatorial; C20 on C19 axial | 0.00
2: C1-C2-C5-C6 -43°; S7-C8-C9-O10 -103°; C8-C9-O11-C12 -174°; C9-O11-C12-C13 -48°; N18-C19-C20-C21 -50°; C2 on C5 equatorial; C9 on C8 equatorial; C20 on C19 axial | 1.22
3: C1-C2-C5-C6 -168°; S7-C8-C9-O10 98°; C8-C9-O11-C12 -179°; C9-O11-C12-C13 -132°; N18-C19-C20-C21 -48°; C2 on C5 equatorial; C9 on C8 equatorial; C20 on C19 axial | 2.78
4: C1-C2-C5-C6 33°; S7-C8-C9-O10 -95°; C8-C9-O11-C12 -175°; C9-O11-C12-C13 -48°; N18-C19-C20-C21 -68°; C2 on C5 axial; C9 on C8 axial; C20 on C19 equatorial; hydrogen bond N18-H···O22 2.05 Å | 3.56
5: C1-C2-C5-C6 -90°; S7-C8-C9-O10 -131°; C8-C9-O11-C12 179°; C9-O11-C12-C13 -80°; N18-C19-C20-C21 -65°; C2 on C5 axial; C9 on C8 axial; C20 on C19 equatorial; hydrogen bond O22-H···O10 2.08 Å | 4.12